Bond strengths of C=COCC(=C)C(C)=O, computed (isolated molecules, 298.15 K, from a machine-learned potential, ±2 kJ/mol):

bond: radicals formed, bond dissociation enthalpy (kJ/mol)
- C-O: C=C[O] + [CH2]C(=C)C(C)=O, 223
- C-H: C=CO[CH]C(=C)C(C)=O + hydrogen atom ([H]), 352
- C-C: C=COCC(=C)[C]=O + methyl radical ([CH3]), 357
- C-C: C=[C]COC=C + acetyl radical (C[C]=O), 401
- C-H: [CH2]C(=O)C(=C)COC=C + hydrogen atom ([H]), 405
- C-C: [CH2]OC=C + C=[C]C(C)=O, 412
- C-O: vinyl radical ([CH]=C) + C=C(C[O])C(C)=O, 422
- C-H: C=[C]OCC(=C)C(C)=O + hydrogen atom ([H]), 461
- C-H: [CH]=C(COC=C)C(C)=O + hydrogen atom ([H]), 469
- C-H: [CH]=COCC(=C)C(C)=O + hydrogen atom ([H]), 474